**Enthalpies of isomers of C10H13NO2 (computed, isolated molecules, 298.15 K, from a machine-learned potential, ±0.6 kcal/mol)**

isomer: ΔH relative to the lowest isomer listed (kcal/mol)
CC(C)(C)c1cncc(C(=O)O)c1: 0.0
CC(=O)NCOc1cccc(C)c1: 9.9
CCOC(=O)[C@H](N)c1ccccc1: 10.7
OCC/C=C\[C@H](O)c1ccncc1: 39.2
CC(C)(Cc1ccccc1)[N+](=O)[O-]: 67.0